## Computed bonds broken and formed (gas phase, 298.15 K, bond dissociation enthalpies in kJ/mol, ±1.9 kJ/mol)

NCCBr + C (methane) → CCCN + Br (hydrogen bromide)
Broken: C-Br in NCCBr 302, C-H in C (methane) 438
Formed: C-C in CCCN 375, Br-H in Br (hydrogen bromide) 365
ΔH = 740 - 740 = 0 kJ/mol

NCCC(F)(F)F + O (water) → NCO + CC(F)(F)F
Broken: C-C in NCCC(F)(F)F 358, O-H in O (water) 496
Formed: C-O in NCO 387, C-H in CC(F)(F)F 444
ΔH = 854 - 831 = 23 kJ/mol

C#CC(O)CC=O + [H][H] (hydrogen) → C#CCCC=O + O (water)
Broken: C-O in C#CC(O)CC=O 348, H-H in [H][H] (hydrogen) 435
Formed: C-H in C#CCCC=O 375, O-H in O (water) 496
ΔH = 783 - 871 = -88 kJ/mol

C#CCC(O)CC#N + F (hydrogen fluoride) → N#CCF + C#CCCO ((2-hydroxyethyl)acetylene)
Broken: C-C in C#CCC(O)CC#N 339, F-H in F (hydrogen fluoride) 570
Formed: C-F in N#CCF 413, C-H in C#CCCO ((2-hydroxyethyl)acetylene) 401
ΔH = 909 - 814 = 95 kJ/mol

C#CCC(O)CC(=O)O + S (hydrogen sulfide) → C#CS (mercaptoacetylene) + CC(O)CC(=O)O
Broken: C-C in C#CCC(O)CC(=O)O 530, S-H in S (hydrogen sulfide) 380
Formed: C-S in C#CS (mercaptoacetylene) 450, C-H in CC(O)CC(=O)O 431
ΔH = 910 - 881 = 29 kJ/mol

C#CCC(O)CN + O (water) → NCC(O)O + C#CC (propyne)
Broken: C-C in C#CCC(O)CN 315, O-H in O (water) 496
Formed: C-O in NCC(O)O 418, C-H in C#CC (propyne) 383
ΔH = 811 - 801 = 10 kJ/mol